Enthalpies of isomers (computed, isolated molecules, 298.15 K)

C8H7FO (±0.009 eV)

{"isomer": "C#CC(=O)/C(=C\\C=C)CF", "enthalpy_above_the_lowest_of_these_ev": 0.092}
{"isomer": "C#CC(=O)/C(=C/C=C)CF", "enthalpy_above_the_lowest_of_these_ev": 0.000}

C4H5N3O3S2 (±0.01 eV)

{"isomer": "CS(=O)(=O)c1nsnc1/C=N/O", "enthalpy_above_the_lowest_of_these_ev": 0.000}
{"isomer": "CS(=O)(=O)c1nsnc1/C=N\\O", "enthalpy_above_the_lowest_of_these_ev": 0.075}

C9H14O3 (±0.01 eV)

{"isomer": "COC/C(=C/CC(=O)O)C1CC1", "enthalpy_above_the_lowest_of_these_ev": 0.052}
{"isomer": "COC/C(=C\\CC(=O)O)C1CC1", "enthalpy_above_the_lowest_of_these_ev": 0.000}

C8H10N4O2S (±0.03 eV)

{"isomer": "NS(=O)(=O)/C=C/[C@H]1Cc2nccnc2N1", "enthalpy_above_the_lowest_of_these_ev": 0.920}
{"isomer": "O=C(Nc1cncnc1)N[C@H]1OCCS1", "enthalpy_above_the_lowest_of_these_ev": 0.000}
{"isomer": "NCNC(=S)Nc1ccc([N+](=O)[O-])cc1", "enthalpy_above_the_lowest_of_these_ev": 2.477}

C13H18Si (±0.03 eV)

{"isomer": "C#CC[C@H](c1ccccc1)[Si](C)(C)C", "enthalpy_above_the_lowest_of_these_ev": 0.309}
{"isomer": "CC#C[C@H](c1ccccc1)[Si](C)(C)C", "enthalpy_above_the_lowest_of_these_ev": 0.005}
{"isomer": "C[Si](C)(C)C1=C[C@H](c2ccccc2)C1", "enthalpy_above_the_lowest_of_these_ev": 0.007}
{"isomer": "[SiH3][C@H]1C=CCC[C@@H]1Cc1ccccc1", "enthalpy_above_the_lowest_of_these_ev": 0.203}
{"isomer": "C[Si](C)(C)C=C=CCc1ccccc1", "enthalpy_above_the_lowest_of_these_ev": 0.000}
{"isomer": "Cc1ccc([C@H]2C=CCC[C@@H]2[SiH3])cc1", "enthalpy_above_the_lowest_of_these_ev": 0.161}

C13H17N5O2S2 (±0.014 eV)

{"isomer": "CC(=O)[C@H]1[C@H](NC(=O)c2cncc(N)n2)S[C@H]2SCC[C@@]21N", "enthalpy_above_the_lowest_of_these_ev": 0.277}
{"isomer": "CC(=O)[C@H]1[C@H](NC(=O)c2cncc(N)n2)S[C@@H]2SCC[C@@]21N", "enthalpy_above_the_lowest_of_these_ev": 0.000}
{"isomer": "CC(=O)[C@H]1[C@@H](NC(=O)c2cncc(N)n2)S[C@H]2SCC[C@]21N", "enthalpy_above_the_lowest_of_these_ev": 0.043}
{"isomer": "CC(=O)[C@H]1[C@H](NC(=O)c2cncc(N)n2)S[C@@H]2SCC[C@]21N", "enthalpy_above_the_lowest_of_these_ev": 0.359}